Computed enthalpies of isomers (isolated molecules, 298.15 K)

C12H12FNO3 (±0.7 kcal/mol):

{"isomer": "O=C1NC(=O)[C@H](c2ccc(F)cc2)[C@H]1CCO", "enthalpy_above_the_lowest_of_these_kcal_per_mol": 0.0}
{"isomer": "CC(=O)N/C(O)=C\\C(=O)Cc1ccc(F)cc1", "enthalpy_above_the_lowest_of_these_kcal_per_mol": 4.4}
{"isomer": "CC(=O)N/C=C\\C(=O)OCc1ccc(F)cc1", "enthalpy_above_the_lowest_of_these_kcal_per_mol": 9.0}
{"isomer": "COC[C@H]1C(=O)NC(=O)[C@@H]1c1ccc(F)cc1", "enthalpy_above_the_lowest_of_these_kcal_per_mol": 10.0}
{"isomer": "CC(=O)NCOC(=O)/C=C/c1ccc(F)cc1", "enthalpy_above_the_lowest_of_these_kcal_per_mol": 11.4}
{"isomer": "CC(=O)NCC(=O)C(=O)Cc1ccc(F)cc1", "enthalpy_above_the_lowest_of_these_kcal_per_mol": 17.3}
{"isomer": "O=C(Oc1cncc(F)c1)[C@@H]1[C@H]2CCOC[C@H]21", "enthalpy_above_the_lowest_of_these_kcal_per_mol": 51.4}
{"isomer": "CC(=O)C/C=N\\OC(=O)Cc1ccc(F)cc1", "enthalpy_above_the_lowest_of_these_kcal_per_mol": 54.6}
{"isomer": "O=C1[C@H](CF)CC[C@@H]1c1ccc([N+](=O)[O-])cc1", "enthalpy_above_the_lowest_of_these_kcal_per_mol": 80.9}
{"isomer": "C=C[C@H](OC/C=C/[N+](=O)[O-])c1ccc(F)cc1", "enthalpy_above_the_lowest_of_these_kcal_per_mol": 122.2}

C12H21NO2 (±0.2 kcal/mol):

{"isomer": "O=[N+]([O-])[C@H]1CCCC[C@@H]2CCCC[C@H]2C1", "enthalpy_above_the_lowest_of_these_kcal_per_mol": 0.0}
{"isomer": "O=[N+]([O-])[C@H]1CCCC[C@@H]2CCCC[C@@H]2C1", "enthalpy_above_the_lowest_of_these_kcal_per_mol": 0.9}
{"isomer": "O=[N+]([O-])[C@H]1CCCC[C@H]2CCCC[C@H]2C1", "enthalpy_above_the_lowest_of_these_kcal_per_mol": 1.5}
{"isomer": "O=[N+]([O-])[C@H]1CCCC[C@H]2CCCC[C@@H]2C1", "enthalpy_above_the_lowest_of_these_kcal_per_mol": 3.6}

C8H14O2S (±0.2 kcal/mol):

{"isomer": "CSCC(=O)/C=C(\\O)C(C)C", "enthalpy_above_the_lowest_of_these_kcal_per_mol": 0.0}
{"isomer": "CSCC(=O)/C=C(/O)C(C)C", "enthalpy_above_the_lowest_of_these_kcal_per_mol": 10.3}

C7H9F3O2 (±0.5 kcal/mol):

{"isomer": "C=C[C@H](CC(F)(F)F)OC(C)=O", "enthalpy_above_the_lowest_of_these_kcal_per_mol": 0.0}
{"isomer": "CC[C@H](O)/C=C/C(=O)C(F)(F)F", "enthalpy_above_the_lowest_of_these_kcal_per_mol": 18.3}
{"isomer": "O=C(CC1CC1)[C@H](O)C(F)(F)F", "enthalpy_above_the_lowest_of_these_kcal_per_mol": 21.3}
{"isomer": "CC#CC[C@H](O)[C@@H](O)C(F)(F)F", "enthalpy_above_the_lowest_of_these_kcal_per_mol": 34.3}
{"isomer": "C#CCC[C@](O)(OC)C(F)(F)F", "enthalpy_above_the_lowest_of_these_kcal_per_mol": 43.5}

C15H21N3OS2 (±0.9 kcal/mol):

{"isomer": "O=C(N[C@H]1Cc2snc(S)c21)N1CCC[C@@H]2CCCC[C@H]21", "enthalpy_above_the_lowest_of_these_kcal_per_mol": 0.0}
{"isomer": "CN(c1cncc2c1OCC2)[C@]12CNCS[C@H]1CCCS2", "enthalpy_above_the_lowest_of_these_kcal_per_mol": 8.4}

C7H11F3N4O3 (±0.3 kcal/mol):

{"isomer": "NC(=O)[C@H]1N(C(=O)O)[C@@H](N)CCN1C(F)(F)F", "enthalpy_above_the_lowest_of_these_kcal_per_mol": 0.0}
{"isomer": "NC(=O)[C@H]1N(C(=O)O)[C@H](N)CCN1C(F)(F)F", "enthalpy_above_the_lowest_of_these_kcal_per_mol": 0.6}